# Calculated vibrations (gas phase, harmonic)

## COC(CS)(OC)P(C)C, C6H15O2PS

Frequencies (harmonic, cm-1): 74, 99, 109, 131, 148, 164, 196, 205, 224, 231, 247, 254, 274, 276, 295, 337, 376, 408, 419, 568, 656, 694, 722, 750, 821, 840, 877, 903, 925, 971, 990, 1063, 1092, 1108, 1164, 1178, 1185, 1218, 1222, 1271, 1301, 1309, 1327, 1463, 1463, 1467, 1474, 1476, 1479, 1491, 1504, 1509, 1518, 1524, 2714, 3019, 3030, 3031, 3040, 3076, 3091, 3104, 3117, 3124, 3135, 3138, 3143, 3144, 3146
Zero-point energy: 544.5 kJ/mol
Entropy at 298.15 K (vibrations below 60 cm^-1 counted as 60): 479.4 J/(mol K)
Rotational constants (GHz): 1.042, 0.885, 0.703

## COC(CSC)(OC)C1CCC1, C9H18O2S

Frequencies (harmonic, cm-1): 39, 65, 90, 109, 130, 142, 147, 173, 190, 210, 220, 237, 251, 277, 337, 358, 386, 422, 552, 637, 661, 741, 742, 787, 808, 842, 901, 932, 947, 964, 972, 979, 1003, 1013, 1057, 1090, 1105, 1119, 1152, 1176, 1182, 1189, 1210, 1226, 1239, 1261, 1263, 1267, 1283, 1287, 1300, 1305, 1359, 1392, 1467, 1473, 1476, 1478, 1484, 1490, 1492, 1502, 1508, 1516, 1522, 1528, 3029, 3034, 3038, 3048, 3059, 3065, 3073, 3080, 3099, 3102, 3108, 3118, 3122, 3135, 3136, 3144, 3144, 3146
Zero-point energy: 689.9 kJ/mol
Entropy at 298.15 K (vibrations below 60 cm^-1 counted as 60): 499.2 J/(mol K)
Rotational constants (GHz): 1.034, 0.643, 0.490

## COC(CSC)(OC)c1cccs1, C9H14O2S2

Frequencies (harmonic, cm-1): 32, 42, 59, 98, 110, 127, 144, 154, 179, 189, 230, 241, 265, 299, 337, 365, 388, 439, 506, 574, 636, 670, 705, 713, 741, 765, 809, 850, 859, 872, 922, 955, 979, 986, 1021, 1058, 1089, 1101, 1111, 1136, 1172, 1187, 1189, 1225, 1238, 1263, 1286, 1311, 1359, 1386, 1468, 1473, 1477, 1481, 1485, 1492, 1496, 1505, 1518, 1528, 1581, 3030, 3034, 3040, 3054, 3102, 3104, 3108, 3125, 3146, 3149, 3153, 3219, 3242, 3254
Zero-point energy: 572.0 kJ/mol
Entropy at 298.15 K (vibrations below 60 cm^-1 counted as 60): 514.2 J/(mol K)
Rotational constants (GHz): 0.773, 0.541, 0.415

## COC(C[N+](=O)[O-])(OC)C(C)=O, C6H11NO5

Frequencies (harmonic, cm-1): 41, 84, 90, 110, 119, 132, 158, 168, 186, 210, 237, 275, 320, 372, 386, 439, 472, 519, 603, 613, 677, 726, 791, 888, 945, 974, 1002, 1060, 1075, 1123, 1143, 1180, 1185, 1194, 1210, 1229, 1252, 1325, 1343, 1398, 1419, 1465, 1471, 1473, 1477, 1483, 1506, 1512, 1519, 1527, 1614, 1788, 3033, 3042, 3058, 3106, 3117, 3120, 3134, 3160, 3160, 3171, 3199
Zero-point energy: 477.4 kJ/mol
Entropy at 298.15 K (vibrations below 60 cm^-1 counted as 60): 478.1 J/(mol K)
Rotational constants (GHz): 1.259, 0.861, 0.686

## COC(C[N+](=O)[O-])(OC)N(C)C, C6H14N2O4

Frequencies (harmonic, cm-1): 37, 93, 99, 115, 132, 141, 161, 188, 201, 230, 242, 249, 280, 328, 382, 388, 399, 490, 499, 560, 575, 687, 735, 810, 898, 948, 996, 1033, 1080, 1084, 1109, 1136, 1146, 1163, 1186, 1191, 1194, 1224, 1237, 1254, 1293, 1339, 1357, 1416, 1443, 1466, 1472, 1474, 1482, 1493, 1501, 1506, 1512, 1521, 1524, 1533, 1542, 1609, 2994, 3012, 3043, 3048, 3084, 3088, 3119, 3124, 3130, 3132, 3153, 3154, 3177, 3203
Zero-point energy: 573.2 kJ/mol
Entropy at 298.15 K (vibrations below 60 cm^-1 counted as 60): 480.8 J/(mol K)
Rotational constants (GHz): 1.235, 0.877, 0.681